Computed conformers (isolated molecules, atoms numbered as in the SMILES, hydrogens last, ±0.1 kcal/mol)

O=C/C=C\[C@@H](F)C=O:

conformer	shape	relative energy (kcal/mol)
1	O1-C2-C3-C4 15°; C3-C4-C5-F6 156°; C4-C5-C7-O8 -114°	0.00
2	O1-C2-C3-C4 2°; C3-C4-C5-F6 163°; C4-C5-C7-O8 24°	0.33
3	O1-C2-C3-C4 178°; C3-C4-C5-F6 162°; C4-C5-C7-O8 58°	0.74
4	O1-C2-C3-C4 -179°; C3-C4-C5-F6 6°; C4-C5-C7-O8 60°	1.21
5	O1-C2-C3-C4 -13°; C3-C4-C5-F6 -59°; C4-C5-C7-O8 49°	2.78

C1CC[C@@H]2OCO[C@@H]2CC1:

conformer	shape	relative energy (kcal/mol)
1	differs in other angles	0.00
2	differs in other angles	2.27
3	differs in other angles	2.43
4	differs in other angles	4.72

C1CC[C@@H]2OCO[C@H]2CC1:

conformer	shape	relative energy (kcal/mol)
1	differs in other angles	0.00
2	differs in other angles	4.72